**Proton affinities, computed (gas phase, 298.15 K, machine-learned potential, ±2 kJ/mol)**

**CSc1cc(C)on1**

| ion formed | atom | proton affinity (kJ/mol) |
| --- | --- | --- |
| CSc1cc(C)o[nH+]1 | N | 891.7 |
| C[SH+]c1cc(C)on1 | S | 799.6 |

**CSc1cc(CN)no1**

| ion formed | atom | proton affinity (kJ/mol) |
| --- | --- | --- |
| CSc1cc(C[NH3+])no1 | N | 921.1 |
| CSc1cc(CN)[nH+]o1 | N | 920.2 |
| C[SH+]c1cc(CN)no1 | S | 797.2 |

**CSc1cc(CN)on1**

| ion formed | atom | proton affinity (kJ/mol) |
| --- | --- | --- |
| CSc1cc(CN)o[nH+]1 | N | 898.2 |
| CSc1cc(C[NH3+])on1 | N | 891.9 |
| C[SH+]c1cc(CN)on1 | S | 805.3 |

**CSc1ccno1**

| ion formed | atom | proton affinity (kJ/mol) |
| --- | --- | --- |
| CSc1cc[nH+]o1 | N | 876.7 |
| C[SH+]c1ccno1 | S | 777.7 |

**Cc1cc(C(N)=O)no1**

| ion formed | atom | proton affinity (kJ/mol) |
| --- | --- | --- |
| Cc1cc(C(N)=[OH+])no1 | O | 865.6 |
| Cc1cc(C(N)=O)[nH+]o1 | N | 857.8 |

**Cc1cc(N(C)C)no1**

| ion formed | atom | proton affinity (kJ/mol) |
| --- | --- | --- |
| Cc1cc(N(C)C)[nH+]o1 | N | 939.4 |
| Cc1cc([NH+](C)C)no1 | N | 904.5 |

**Cc1ccno1**

| ion formed | atom | proton affinity (kJ/mol) |
| --- | --- | --- |
| Cc1cc[nH+]o1 | N | 869.4 |

**Clc1cc(Br)on1**

| ion formed | atom | proton affinity (kJ/mol) |
| --- | --- | --- |
| Clc1cc(Br)o[nH+]1 | N | 822.8 |